**Geometry (calculated, isolated molecules, Å, at the energy minimum)**

CS[C@H]1CCCN1/C=C\n1nnc(C[Si](C)(C)C)n1, C12H23N5SSi:

42
CS[C@H]1CCCN1/C=C\n1nnc(C[Si](C)(C)C)n1
H -3.5686 -1.3483 1.8268
N -0.1075 -1.4648 -1.9137
H 0.4404 -0.3496 0.7288
H 4.9249 1.3472 -0.2247
H 3.9570 0.6055 2.1340
C 3.3460 -1.0534 0.8519
H -5.3402 2.0400 -0.0110
H 1.4689 1.6292 1.6708
C -3.3194 -0.1978 -1.2668
H 3.3442 -2.0019 1.3944
S 4.9923 -1.0541 0.0788
C 1.2961 0.0534 0.1762
H 0.9844 -3.2394 -2.3329
H -5.7743 0.4913 0.7122
H 2.6637 1.6968 0.3760
N -1.2538 0.1525 -2.6325
H -3.7628 0.4629 -2.0126
C 2.0349 -2.0672 -0.9292
H 5.7951 0.4886 -1.5049
H -2.0992 2.6253 1.3112
N -1.2553 -1.5874 -1.2466
N -0.0891 -0.4373 -2.7468
C -2.8202 -0.5611 1.7240
H -1.0924 1.7292 0.1716
H -3.9398 -1.0930 -1.1994
C -5.0455 1.3026 0.7369
H 4.0235 0.4749 -1.4983
C 3.0459 0.1131 1.8047
H 0.9325 0.5085 -0.7425
N 2.2610 -1.0006 -0.1183
H -1.8752 -1.0409 1.4654
C 4.9126 0.4721 -0.8704
Si -3.3199 0.6691 0.4135
C -2.1056 2.0860 0.3623
H -2.7071 -0.0776 2.6956
H 2.5365 -0.2787 2.6860
C 1.0012 -2.3379 -1.7450
C 2.1019 1.0260 1.0240
H 2.8375 -2.7939 -0.9190
H -2.3563 2.7946 -0.4279
C -1.9568 -0.5618 -1.7194
H -5.1114 1.7779 1.7167

Rotational constants (GHz): 0.598, 0.165, 0.146

C[C@H]1CCC[C@H]1[C@H]([N+](=O)[O-])S(N)(=O)=O, C7H14N2O4S:

28
C[C@H]1CCC[C@H]1[C@H]([N+](=O)[O-])S(N)(=O)=O
H -2.5068 0.1167 -0.3181
O 1.7084 3.1382 1.2001
O 0.1678 1.6089 2.4159
H -1.9882 0.9407 1.1613
H -0.4023 1.8725 -0.2658
H 0.6121 -0.6778 -2.3766
C 0.5031 1.2828 -0.1351
O 2.5963 1.3387 -1.1458
H -0.4187 -0.8903 1.6842
H -1.9948 -1.8432 -1.8688
H 2.3490 0.4723 2.7193
H -0.8863 0.1754 -2.0764
N 1.4384 1.7244 -1.2234
C -0.2221 -0.5943 -1.6821
H -1.8800 -2.6927 0.3688
C -0.9755 -2.1923 0.0253
C 0.2623 -0.2095 -0.2710
O 0.9702 2.3966 -2.1220
H 3.2741 1.0574 1.4149
H -0.5034 -2.7413 -2.0379
C -2.1088 -0.0316 0.6871
S 1.1829 1.8369 1.4403
N 2.3690 0.7670 1.7545
H 1.2129 -0.7072 -0.0724
H -2.8559 -0.5824 1.2572
C -0.7992 -0.8123 0.6662
C -0.9773 -1.9286 -1.4916
H -0.1274 -2.8248 0.2920

Rotational constants (GHz): 0.910, 0.538, 0.417

C[C@H]1CCC[C@H]1[C@@H]([N+](=O)[O-])S(N)(=O)=O, C7H14N2O4S:

28
C[C@H]1CCC[C@H]1[C@@H]([N+](=O)[O-])S(N)(=O)=O
H -0.5035 0.0376 -2.2437
C -0.4270 -2.6109 -0.1384
H 1.9094 0.2720 -1.6893
H -1.5317 0.0614 -0.0753
H 1.3298 0.9725 0.4533
S -0.2819 1.5325 2.0803
C -0.4646 -0.1689 -0.0751
C -0.0696 -0.6238 -1.4912
H 0.7279 3.3449 2.8675
N -0.0198 2.2144 -0.5296
O -1.1715 2.6079 -0.6168
C -0.7218 -2.0082 -1.5236
C 0.2495 1.0776 0.4100
H -0.7446 3.7174 2.0991
H -0.8864 -1.4169 1.6626
C 1.4381 -0.7098 -1.7071
H 1.9153 -1.3325 -0.9487
H -1.2402 -3.2498 0.1988
O -1.6895 1.3502 2.1699
N 0.0691 3.1223 2.1375
H -1.7984 -1.8962 -1.6601
H -0.3474 -2.6225 -2.3415
H 0.7998 -1.3937 1.2041
C -0.2152 -1.4055 0.8070
H 1.6468 -1.1568 -2.6783
O 0.9322 2.6519 -1.1538
H 0.4698 -3.2275 -0.1693
O 0.6253 0.8604 2.9517

Rotational constants (GHz): 0.941, 0.522, 0.410

C=CC[C@H]1C(=O)N[C@H]1C(N)=O, C7H10N2O2:

21
C=CC[C@H]1C(=O)N[C@H]1C(N)=O
O 0.1294 1.3066 2.6024
C 0.9178 0.7241 1.8831
H 0.2475 -1.2530 2.2522
H -1.1884 -1.4013 0.3342
H 0.1785 1.1019 -0.7582
C -0.3183 -0.7718 0.1551
H 2.6463 0.7640 0.7813
H 2.2853 2.2128 1.6763
H -3.2314 1.2415 -1.3833
C -1.4427 0.2225 -1.8308
N 1.6513 -1.3492 0.6118
H -0.9106 -0.3818 -2.5572
O 1.0000 -2.1760 -1.5018
N 2.0826 1.2571 1.4479
H -3.1637 0.4057 -3.0307
C 0.6152 -0.6792 1.4040
H -1.3501 1.1093 0.1128
C 0.8292 -1.5724 -0.4799
C -2.6778 0.6437 -2.0959
H 2.4204 -1.9193 0.9275
C -0.7207 0.5147 -0.5508

Rotational constants (GHz): 1.428, 0.868, 0.612

CN(C)c1cc(S(C)(=O)=O)cc(Cl)n1, C8H11ClN2O2S:

25
CN(C)c1cc(S(C)(=O)=O)cc(Cl)n1
C 1.7008 -0.3980 3.0337
S -1.2981 -0.1918 -2.6415
C -1.8838 -0.0659 1.3061
C -1.4945 1.5210 -3.0252
O -0.0803 -0.6440 -3.2453
H 1.0060 0.2567 3.5479
N 1.6120 -0.1856 1.5995
C 0.3828 -0.1704 1.0151
H 2.8773 0.2054 -0.0281
O -2.5406 -0.8500 -2.9103
H -3.1806 -0.1011 -0.4271
C 2.7718 -0.5023 0.7925
H -2.3631 1.9043 -2.4976
H 2.7147 -0.1698 3.3500
H 2.7260 -1.5130 0.3763
H 1.0567 -0.2999 -1.0681
C -2.1711 -0.0965 -0.0495
C -1.0601 -0.1687 -0.8839
H -1.6480 1.5681 -4.1012
H -0.5907 2.0530 -2.7428
N -0.6781 -0.1053 1.8369
Cl -3.2027 0.0179 2.4266
H 1.4619 -1.4288 3.3086
H 3.6567 -0.4237 1.4160
C 0.2253 -0.2116 -0.3884

Rotational constants (GHz): 0.666, 0.405, 0.268